**Computed conformers (gas phase, atoms numbered as in the SMILES, hydrogens last, from a machine-learned potential, ±0.4 kJ/mol)**

**O=C(Nc1ccccc1C(F)(F)F)[C@@H]1CC[C@@H]2CC[C@@]23NCN[C@H]13**

conformer  shape                                                                                                                                                                                                         relative energy (kJ/mol)
1          O1-C2-N3-C4 -1°; C2-N3-C4-C5 8°; C8-C9-C10-F11 -128°; O1-C2-C14-C15 -20°; C2 on C14 axial; C18 on C17 axial; C19 on C20 axial; N21 on C20 equatorial; N23 on C24 equatorial; hydrogen bond N3-H···N23 1.92 Å  0.00
2          O1-C2-N3-C4 -4°; C2-N3-C4-C5 -32°; C8-C9-C10-F11 1°; O1-C2-C14-C15 -25°; hydrogen bond N3-H···N23 1.86 Å                                                                                                      0.51
3          O1-C2-N3-C4 -3°; C2-N3-C4-C5 -29°; C8-C9-C10-F11 113°; O1-C2-C14-C15 9°                                                                                                                                       7.54
4          O1-C2-N3-C4 -4°; C2-N3-C4-C5 -3°; C8-C9-C10-F11 -127°; O1-C2-C14-C15 9°                                                                                                                                       10.52
5          O1-C2-N3-C4 8°; C2-N3-C4-C5 121°; C8-C9-C10-F11 41°; O1-C2-C14-C15 -16°; hydrogen bond N3-H···N23 1.87 Å                                                                                                      16.37

**O=C(Nc1ccccc1C(F)(F)F)[C@@H]1CC[C@@H]2CC[C@]23NCN[C@H]13**

conformer  shape                                                                                                                                                                                                          relative energy (kJ/mol)
1          O1-C2-N3-C4 3°; C2-N3-C4-C5 3°; C8-C9-C10-F11 1°; O1-C2-C14-C15 -85°; hydrogen bond N3-H···N23 1.85 Å                                                                                                          0.00
2          O1-C2-N3-C4 3°; C2-N3-C4-C5 20°; C8-C9-C10-F11 124°; O1-C2-C14-C15 -102°; hydrogen bond N3-H···N23 1.92 Å                                                                                                      3.53
3          O1-C2-N3-C4 5°; C2-N3-C4-C5 -24°; C8-C9-C10-F11 118°; O1-C2-C14-C15 34°; hydrogen bond N23-H···O1 2.24 Å                                                                                                       10.32
4          O1-C2-N3-C4 7°; C2-N3-C4-C5 12°; C8-C9-C10-F11 129°; O1-C2-C14-C15 -123°; hydrogen bond N3-H···N21 1.98 Å                                                                                                      13.13
5          O1-C2-N3-C4 0°; C2-N3-C4-C5 1°; C8-C9-C10-F11 -7°; O1-C2-C14-C15 -3°; C2 on C14 axial; C18 on C17 equatorial; C19 on C20 equatorial; N21 on C20 axial; N23 on C24 equatorial; hydrogen bond N3-H···N23 1.91 Å  14.12